A distorted molecule: computed positions (Å), relaxed positions (Å), forces (eV/Å, ±0.009) and work on the way back, half of force times distance (eV); atoms in the order of the SMILES, hydrogens last

## NC[C@H]1CC[C@@H](C(F)(F)F)C1

23
positions, relaxed positions, forces, work
N 1.60 2.05 1.94 1.61 2.04 1.94 0.12 -0.07 -0.84 0.00
C 0.99 1.91 0.61 0.98 1.89 0.63 -1.37 -0.72 1.33 0.03
C 0.83 0.44 0.25 0.84 0.43 0.26 1.11 -0.45 0.33 0.01
C -0.09 -0.37 1.15 -0.10 -0.37 1.17 0.33 0.34 1.32 0.01
C -0.33 -1.65 0.40 -0.35 -1.65 0.39 -1.24 -0.65 -0.33 0.01
C -0.31 -1.22 -1.10 -0.33 -1.23 -1.10 -1.38 -0.16 0.82 0.01
C -1.69 -1.31 -1.71 -1.70 -1.31 -1.72 -0.39 0.44 0.05 0.00
F -2.62 -0.58 -1.06 -2.61 -0.58 -1.05 0.34 -0.13 0.39 0.00
F -1.71 -0.82 -2.96 -1.70 -0.86 -2.99 0.26 -0.25 -0.39 0.01
F -2.14 -2.56 -1.74 -2.16 -2.56 -1.76 0.01 -0.27 -0.14 0.00
C 0.18 0.20 -1.12 0.22 0.21 -1.12 2.37 0.41 -0.51 0.05
H 1.80 3.03 2.13 1.80 3.01 2.13 -0.11 -0.07 0.13 0.00
H 0.95 1.72 2.63 0.98 1.73 2.67 -0.11 0.08 0.37 0.01
H 1.58 2.39 -0.11 1.62 2.39 -0.11 0.91 0.68 -0.95 0.02
H -0.03 2.37 0.57 -0.01 2.36 0.56 0.42 -0.15 -0.06 0.01
H 1.85 -0.05 0.34 1.83 -0.03 0.30 -0.92 0.52 -0.37 0.02
H 0.33 -0.54 2.17 0.32 -0.56 2.16 -0.23 0.07 -0.61 0.00
H -1.02 0.19 1.29 -1.03 0.19 1.29 -0.23 -0.04 -0.04 0.00
H -1.28 -2.17 0.67 -1.28 -2.15 0.66 0.80 0.51 -0.22 0.01
H 0.47 -2.36 0.56 0.46 -2.36 0.56 0.28 -0.09 0.12 0.00
H 0.30 -1.90 -1.66 0.29 -1.90 -1.69 0.45 -0.30 -0.54 0.01
H -0.58 0.94 -1.24 -0.60 0.92 -1.26 -0.76 0.30 -0.22 0.01
H 0.94 0.36 -1.92 0.93 0.37 -1.93 -0.65 0.00 0.36 0.00

Sum of the work: 0.22 eV. Energy above the relaxed shape: 0.22 eV